## Calculated conformers of CC(=O)[C@@]12CCS[C@@H]3CCCOC[C@]31CC2 (isolated molecules, atoms numbered as in the SMILES, hydrogens last, from a machine-learned potential, ±0.1 kcal/mol)

conformer  shape             relative energy (kcal/mol)
1          C1-C2-C4-C5 100°  0.00
2          C1-C2-C4-C5 -56°  0.39
3          C1-C2-C4-C5 97°   2.11
4          C1-C2-C4-C5 -55°  2.35